**Calculated proton affinities of CCC(C)COC (isolated molecules, 298.15 K, ±0.4 kcal/mol)**

ion formed,atom,proton affinity (kcal/mol)
CCC(C)C[OH+]C,O,198.0